**Computed conformers (gas phase, atoms numbered as in the SMILES, hydrogens last, ±0.1 kcal/mol)**

**CS[C@H]1C[C@@H](C(C)=O)CO1**

conformer: shape | relative energy (kcal/mol)
1: C1-S2-C3-C4 -179°; C4-C5-C6-C7 180° | 0.00
2: C1-S2-C3-C4 -178°; C4-C5-C6-C7 39° | 0.19
3: C1-S2-C3-C4 -64°; C4-C5-C6-C7 -177° | 2.34
4: C1-S2-C3-C4 -66°; C4-C5-C6-C7 -62° | 2.36
5: C1-S2-C3-C4 -62°; C4-C5-C6-C7 55° | 2.56

**C=CC/C=C(/C)C(=O)OC**

1: C1-C2-C3-C4 -114°; C2-C3-C4-C5 -92°; C4-C5-C7-O8 18°; C5-C7-O9-C10 -180° | 0.00
2: C1-C2-C3-C4 -115°; C2-C3-C4-C5 -122°; C4-C5-C7-O8 -15°; C5-C7-O9-C10 180° | 0.67
3: C1-C2-C3-C4 13°; C2-C3-C4-C5 -119°; C4-C5-C7-O8 -17°; C5-C7-O9-C10 -180° | 0.70
4: C1-C2-C3-C4 -115°; C2-C3-C4-C5 102°; C4-C5-C7-O8 -13°; C5-C7-O9-C10 180° | 0.79
5: C1-C2-C3-C4 -116°; C2-C3-C4-C5 -92°; C4-C5-C7-O8 -164°; C5-C7-O9-C10 180° | 0.83